# Computed isomers (gas phase, 298.15 K, ±0.3 kcal/mol)

## C15H26N3O2PS

| isomer | enthalpy above the lowest of these (kcal/mol) |
| --- | --- |
| COCN(C[C@@H]1CCC[C@@H]1P(C)C)c1nscc1NC(C)=O | 3.0 |
| COCN(C[C@@H]1CCC[C@H]1P(C)C)c1nscc1NC(C)=O | 0.0 |

## C11H11F

| isomer | enthalpy above the lowest of these (kcal/mol) |
| --- | --- |
| C=C[C@@H]1C[C@H]1c1ccc(F)cc1 | 0.1 |
| C=C[C@@H]1C[C@@H]1c1ccc(F)cc1 | 0.0 |

## C2H5BO2S

| isomer | enthalpy above the lowest of these (kcal/mol) |
| --- | --- |
| O=C(O)CBS | 34.3 |
| OB(O)CC=S | 1.2 |
| OB(O)[C@@H]1CS1 | 0.0 |

## C14H20O

| isomer | enthalpy above the lowest of these (kcal/mol) |
| --- | --- |
| CC(C)[C@@H]1CO[C@H](Cc2ccccc2)C1 | 0.5 |
| CC(C)[C@@H]1CO[C@@H](Cc2ccccc2)C1 | 0.0 |

## C4H5NS2

| isomer | enthalpy above the lowest of these (kcal/mol) |
| --- | --- |
| CSc1ccns1 | 7.8 |
| SCc1cnsc1 | 7.4 |
| Cc1nc(S)cs1 | 0.0 |

## C12H10

| isomer | enthalpy above the lowest of these (kcal/mol) |
| --- | --- |
| C#Cc1cccc(/C=C\C=C)c1 | 2.4 |
| C#Cc1cccc(/C=C/C=C)c1 | 0.0 |